Reaction enthalpies from bond strengths (computed, isolated molecules, 298.15 K, bond dissociation enthalpies in kcal/mol, ±0.5 kcal/mol):

Oc1cnccn1 + chloromethane, CCl → COc1cnccn1 + hydrogen chloride, Cl; broken O-H in Oc1cnccn1 96.3, C-Cl in chloromethane, CCl 83.6; formed O-C in COc1cnccn1 73.3, H-Cl in hydrogen chloride, Cl 103.0; ΔH 179.9 - 176.3 = 3.6 kcal/mol